Conformers (calculated, gas phase, atoms numbered as in the SMILES, hydrogens last, machine-learned potential, ±0.4 kJ/mol)

CSc1cccc(NCC#N)c1

| conformer | shape | relative energy (kJ/mol) |
| --- | --- | --- |
| 1 | C1-S2-C3-C4 1°; C6-C7-N8-C9 165°; C7-N8-C9-C10 -62° | 0.00 |
| 2 | C1-S2-C3-C4 4°; C6-C7-N8-C9 -20°; C7-N8-C9-C10 -61° | 0.33 |
| 3 | C1-S2-C3-C4 135°; C6-C7-N8-C9 -167°; C7-N8-C9-C10 59° | 2.16 |
| 4 | C1-S2-C3-C4 -62°; C6-C7-N8-C9 162°; C7-N8-C9-C10 -61° | 4.07 |
| 5 | C1-S2-C3-C4 56°; C6-C7-N8-C9 17°; C7-N8-C9-C10 61° | 4.49 |

O=C(Nc1ccoc1)Nc1nnc2c(n1)NCCC2

| conformer | shape | relative energy (kJ/mol) |
| --- | --- | --- |
| 1 | O1-C2-N3-C4 0°; C2-N3-C4-C5 -178°; O1-C2-N9-C10 -179°; C2-N9-C10-N11 -1°; hydrogen bond N3-H···N11 1.88 Å | 0.00 |
| 2 | O1-C2-N3-C4 1°; C2-N3-C4-C5 -1°; O1-C2-N9-C10 -178°; C2-N9-C10-N11 -3°; hydrogen bond N3-H···N11 1.87 Å | 6.15 |
| 3 | O1-C2-N3-C4 1°; C2-N3-C4-C5 179°; O1-C2-N9-C10 -180°; C2-N9-C10-N11 179°; hydrogen bond N3-H···N15 1.93 Å | 10.88 |
| 4 | O1-C2-N3-C4 -1°; C2-N3-C4-C5 8°; O1-C2-N9-C10 179°; C2-N9-C10-N11 -178°; hydrogen bond N3-H···N15 1.92 Å | 16.88 |

C=CO[C@H](S)/C=C/c1ccncc1

| conformer | shape | relative energy (kJ/mol) |
| --- | --- | --- |
| 1 | C1-C2-O3-C4 -2°; C2-O3-C4-S5 -80°; O3-C4-S5-H18 56°; O3-C4-C6-C7 -133°; C6-C7-C8-C9 -10° | 0.00 |
| 2 | C1-C2-O3-C4 2°; C2-O3-C4-S5 -75°; O3-C4-S5-H18 -81°; O3-C4-C6-C7 -132°; C6-C7-C8-C9 165° | 0.17 |
| 3 | C1-C2-O3-C4 171°; C2-O3-C4-S5 57°; O3-C4-S5-H18 65°; O3-C4-C6-C7 -7°; C6-C7-C8-C9 -13° | 3.57 |
| 4 | C1-C2-O3-C4 -3°; C2-O3-C4-S5 -164°; O3-C4-S5-H18 56°; O3-C4-C6-C7 -139°; C6-C7-C8-C9 -170° | 4.38 |
| 5 | C1-C2-O3-C4 154°; C2-O3-C4-S5 -77°; O3-C4-S5-H18 56°; O3-C4-C6-C7 -133°; C6-C7-C8-C9 -11° | 6.23 |